Bond lengths and angles, computed (gas phase, atoms numbered as in the SMILES, hydrogens last)

**O=C(Nc1c[nH]cn1)[C@@H]1CCO[C@@H]2CCCC[C@H]2C1**

| bond | length (Å) |
| --- | --- |
| O1=C2 | 1.220 |
| C2-N3 | 1.362 |
| N3-C4 | 1.391 |
| C4:C5 | 1.369 |
| C5:N6 | 1.381 |
| N6:C7 | 1.352 |
| C7:N8 | 1.314 |
| C2-C9 | 1.520 |
| C9-C10 | 1.531 |
| C10-C11 | 1.521 |
| C11-O12 | 1.414 |
| O12-C13 | 1.417 |
| C13-C14 | 1.520 |
| C14-C15 | 1.522 |
| C15-C16 | 1.522 |
| C16-C17 | 1.521 |
| C17-C18 | 1.533 |
| C18-C19 | 1.531 |
| N8:C4 | 1.369 |
| C19-C9 | 1.539 |
| C18-C13 | 1.533 |

| angle | value (degrees) |
| --- | --- |
| O1-C2-N3 | 122.0 |
| O1-C2-C9 | 123.2 |
| N3-C2-C9 | 114.7 |
| C2-N3-C4 | 124.7 |
| N3-C4-C5 | 130.2 |
| N3-C4-N8 | 118.1 |
| C5-C4-N8 | 111.7 |
| C4-C5-N6 | 103.9 |
| C5-N6-C7 | 108.0 |
| N6-C7-N8 | 111.7 |
| C7-N8-C4 | 104.8 |
| C2-C9-C10 | 110.2 |
| C2-C9-C19 | 108.2 |
| C10-C9-C19 | 114.4 |

**O=C(Nc1c[nH]cn1)[C@@H]1CCO[C@H]2CCCC[C@H]2C1**

| bond | length (Å) |
| --- | --- |
| O1=C2 | 1.220 |
| C2-N3 | 1.362 |
| N3-C4 | 1.391 |
| C4:C5 | 1.369 |
| C5:N6 | 1.381 |
| N6:C7 | 1.352 |
| C7:N8 | 1.314 |
| C2-C9 | 1.515 |
| C9-C10 | 1.530 |
| C10-C11 | 1.525 |
| C11-O12 | 1.414 |
| O12-C13 | 1.425 |
| C13-C14 | 1.523 |
| C14-C15 | 1.525 |
| C15-C16 | 1.525 |
| C16-C17 | 1.526 |
| C17-C18 | 1.529 |
| C18-C19 | 1.529 |
| N8:C4 | 1.369 |
| C19-C9 | 1.539 |
| C18-C13 | 1.533 |

| angle | value (degrees) |
| --- | --- |
| O1-C2-N3 | 122.2 |
| O1-C2-C9 | 122.8 |
| N3-C2-C9 | 114.9 |
| C2-N3-C4 | 124.7 |
| N3-C4-C5 | 130.1 |
| N3-C4-N8 | 118.2 |
| C5-C4-N8 | 111.7 |
| C4-C5-N6 | 103.9 |
| C5-N6-C7 | 107.9 |
| N6-C7-N8 | 111.7 |
| C7-N8-C4 | 104.8 |
| C2-C9-C10 | 109.9 |
| C2-C9-C19 | 107.0 |
| C10-C9-C19 | 111.2 |

**O=C(Nc1c[nH]cn1)N[C@@H]1C[C@@H]2CCCC[C@@H]21**

| bond | length (Å) |
| --- | --- |
| O1=C2 | 1.222 |
| C2-N3 | 1.392 |
| N3-C4 | 1.385 |
| C4:C5 | 1.373 |
| C5:N6 | 1.381 |
| N6:C7 | 1.347 |
| C7:N8 | 1.317 |
| C2-N9 | 1.350 |
| N9-C10 | 1.437 |
| C10-C11 | 1.536 |
| C11-C12 | 1.547 |
| C12-C13 | 1.519 |
| C13-C14 | 1.526 |
| C14-C15 | 1.525 |
| C15-C16 | 1.525 |
| C16-C17 | 1.525 |
| N8:C4 | 1.371 |
| C17-C10 | 1.553 |
| C17-C12 | 1.554 |

| angle | value (degrees) |
| --- | --- |
| O1-C2-N3 | 119.3 |
| O1-C2-N9 | 124.0 |
| N3-C2-N9 | 116.7 |
| C2-N3-C4 | 130.5 |
| N3-C4-C5 | 126.7 |
| N3-C4-N8 | 122.8 |
| C5-C4-N8 | 110.5 |
| C4-C5-N6 | 104.7 |
| C5-N6-C7 | 107.8 |
| N6-C7-N8 | 111.6 |
| C7-N8-C4 | 105.5 |
| C2-N9-C10 | 119.6 |
| N9-C10-C11 | 116.5 |
| N9-C10-C17 | 120.4 |

**O=C(Nc1c[nH]cn1)N[C@@H]1C[C@@H]2CCCC[C@H]21**

| bond | length (Å) |
| --- | --- |
| O1=C2 | 1.221 |
| C2-N3 | 1.393 |
| N3-C4 | 1.385 |
| C4:C5 | 1.373 |
| C5:N6 | 1.381 |
| N6:C7 | 1.347 |
| C7:N8 | 1.317 |
| C2-N9 | 1.352 |
| N9-C10 | 1.435 |
| C10-C11 | 1.552 |
| C11-C12 | 1.543 |
| C12-C13 | 1.509 |
| C13-C14 | 1.540 |
| C14-C15 | 1.539 |
| C15-C16 | 1.540 |
| C16-C17 | 1.508 |
| N8:C4 | 1.371 |
| C17-C10 | 1.544 |
| C17-C12 | 1.526 |

| angle | value (degrees) |
| --- | --- |
| O1-C2-N3 | 119.1 |
| O1-C2-N9 | 124.7 |
| N3-C2-N9 | 116.3 |
| C2-N3-C4 | 130.5 |
| N3-C4-C5 | 126.7 |
| N3-C4-N8 | 122.8 |
| C5-C4-N8 | 110.5 |
| C4-C5-N6 | 104.7 |
| C5-N6-C7 | 107.8 |
| N6-C7-N8 | 111.6 |
| C7-N8-C4 | 105.5 |
| C2-N9-C10 | 120.8 |
| N9-C10-C11 | 117.3 |
| N9-C10-C17 | 120.3 |

**O=C(Nc1c[nH]cn1)Nc1nnc(O)cc1/N=N\c1cccnn1**

| bond | length (Å) |
| --- | --- |
| O1=C2 | 1.221 |
| C2-N3 | 1.349 |
| N3-C4 | 1.391 |
| C4:C5 | 1.370 |
| C5:N6 | 1.381 |
| N6:C7 | 1.353 |
| C7:N8 | 1.314 |
| C2-N9 | 1.397 |
| N9-C10 | 1.392 |
| C10:N11 | 1.317 |
| N11:N12 | 1.338 |
| N12:C13 | 1.315 |
| C13-O14 | 1.343 |
| C13:C15 | 1.401 |
| C15:C16 | 1.364 |
| C16-N17 | 1.435 |
| N17=N18 | 1.248 |
| N18-C19 | 1.437 |
| C19:C20 | 1.394 |
| C20:C21 | 1.375 |
| C21:C22 | 1.396 |
| C22:N23 | 1.330 |
| N23:N24 | 1.333 |
| N8:C4 | 1.368 |
| C16:C10 | 1.418 |
| N24:C19 | 1.325 |

| angle | value (degrees) |
| --- | --- |
| O1-C2-N3 | 125.0 |
| O1-C2-N9 | 119.1 |
| N3-C2-N9 | 115.9 |
| C2-N3-C4 | 122.9 |
| N3-C4-C5 | 130.4 |
| N3-C4-N8 | 118.0 |
| C5-C4-N8 | 111.6 |
| C4-C5-N6 | 103.9 |
| C5-N6-C7 | 107.9 |
| N6-C7-N8 | 111.7 |
| C7-N8-C4 | 104.9 |
| C2-N9-C10 | 128.9 |
| N9-C10-N11 | 118.6 |
| N9-C10-C16 | 119.6 |